**Calculated reaction energies (gas phase, 298.15 K, ±0.9 kcal/mol)**

reaction	type	reaction enthalpy (kcal/mol)	ΔG (kcal/mol)
CCC(Cl)CC=Nc1ccc([N+](=O)[O-])cc1 = CCC=CC=Nc1ccc([N+](=O)[O-])cc1 + Cl	reverse of the addition of hydrogen chloride to the C=C bond	12.4	1.2
CCC(Br)C(Br)C=Nc1ccc([N+](=O)[O-])cc1 = CCC=CC=Nc1ccc([N+](=O)[O-])cc1 + BrBr	reverse of the addition of bromine to the C=C bond	24.1	12.1